Distorted molecules: calculated positions (Å) and forces (meV/Å, ±9); atoms in the order of the SMILES, hydrogens last

# N#Cc1ccc(C[C@@H](O)[C@H](O)CC(=O)O)cc1

Energy above the relaxed shape: 5027 meV

atom x y z Fx Fy Fz
N1 4.478 -2.438 -3.228 -183 241 12
C2 3.660 -2.160 -2.456 -956 -465 1244
C3 2.641 -1.941 -1.354 12471 6155 -4973
C4 2.922 -0.896 -0.568 -1616 2455 4089
C5 2.025 -0.561 0.506 -1418 -792 -91
C6 0.810 -1.339 0.718 3527 -1007 -5092
C7 -0.331 -1.097 1.586 3888 -1389 2622
C8 -1.439 -0.346 1.027 -118 -2164 -216
O9 -2.292 -0.283 2.105 -1935 4244 2652
C10 -1.040 0.924 0.485 2454 4228 -3641
O11 -0.546 1.856 1.433 -784 -6488 3733
C12 -2.115 1.605 -0.282 -2732 -598 3613
C13 -1.843 2.925 -0.784 750 40 1844
O14 -0.983 3.642 -0.310 -116 852 -1201
O15 -2.777 3.276 -1.622 1259 5775 -1526
C16 0.768 -2.380 -0.291 -4300 146 4730
C17 1.678 -2.643 -1.205 -8781 -11382 -3070
H18 3.826 -0.383 -0.665 1048 922 -218
H19 2.115 0.295 1.169 666 22 -247
H20 -0.587 -2.082 2.021 -616 556 -404
H21 0.159 -0.581 2.446 -968 183 -297
H22 -1.831 -0.981 0.167 -225 907 986
H23 -2.123 0.661 2.637 -407 -3658 -2265
H24 -0.281 0.884 -0.339 198 -1148 968
H25 -0.399 2.692 1.182 481 4362 -2422
H26 -2.857 1.781 0.620 473 -7 -2041
H27 -2.600 1.039 -1.024 -573 -1029 -694
H28 -2.461 4.358 -1.740 -1633 -4043 39
H29 -0.056 -3.095 -0.182 105 315 -152
H30 1.559 -3.641 -1.928 41 2766 2016

# CS[C@@H](C=O)COC(F)(F)F

Energy above the relaxed shape: 887 meV

atom x y z Fx Fy Fz
C1 1.240 -1.496 1.878 -1692 1453 -230
S2 1.112 -2.097 0.186 -346 139 -245
C3 -0.187 -0.973 -0.502 3605 51 -3364
C4 -1.366 -1.309 0.181 -2846 3421 4733
O5 -1.781 -0.567 1.131 885 -2236 -2415
C6 0.301 0.511 -0.530 -134 -2793 233
O7 -0.661 1.128 -1.388 458 641 1125
C8 -0.499 2.465 -1.367 -3798 -238 -343
F9 0.611 2.835 -1.820 3727 1047 -806
F10 -0.662 2.988 -0.139 -179 -102 -580
F11 -1.418 2.972 -2.230 -31 -179 1095
H12 1.812 -2.219 2.373 772 -1072 821
H13 1.791 -0.539 1.904 -502 -408 129
H14 0.206 -1.428 2.358 1443 90 -595
H15 -0.278 -1.356 -1.570 254 492 1107
H16 -1.893 -2.191 -0.067 -528 -1119 -330
H17 1.321 0.568 -0.956 -633 -74 104
H18 0.329 0.785 0.530 -454 885 -439

# COC(=O)C(=O)/C=C\[C@@H](O)C#N

Energy above the relaxed shape: 244 meV

atom x y z Fx Fy Fz
C1 -3.814 0.435 -1.011 -844 -267 -1736
O2 -2.433 0.164 -1.077 -103 -839 -1335
C3 -1.748 0.573 -0.065 2355 -458 -178
O4 -2.147 1.169 0.877 -861 964 1543
C5 -0.228 0.218 -0.198 -531 -229 -800
O6 0.171 -0.315 -1.230 -125 435 996
C7 0.590 0.604 0.967 1343 -1096 -1024
C8 1.855 0.118 1.133 -1226 517 573
C9 2.529 -0.874 0.206 210 1373 -148
O10 2.945 -0.205 -0.977 1275 -496 815
C11 3.702 -1.434 0.869 -1947 1019 -1399
N12 4.576 -1.856 1.452 2259 -1113 1473
H13 -3.971 1.497 -1.021 -186 451 50
H14 -4.233 0.003 -0.146 -437 -358 1065
H15 -4.292 -0.034 -1.906 631 465 714
H16 0.145 1.288 1.646 -161 364 518
H17 2.396 0.456 2.016 38 -136 -270
H18 1.860 -1.676 -0.007 -579 -646 -301
H19 2.174 -0.093 -1.506 -1110 51 -554